Effects of one substituent, computed (isolated molecules, 298.15 K, machine-learned potential, ±0.5 kcal/mol)

**Bond dissociation enthalpy**

substituent,molecule,product,bond dissociation enthalpy (kcal/mol)
H,COC(=O)CC(C)N,[CH2]C(N)CC(=O)OC + [H],102.4
acetamido,COC(=O)CC(N)CNC(C)=O,COC(=O)CC(N)[CH]NC(C)=O + [H],92.2
trifluoromethyl,COC(=O)CC(N)CC(F)(F)F,COC(=O)CC(N)[CH]C(F)(F)F + [H],102.3
acetoxy,COC(=O)CC(N)COC(C)=O,COC(=O)CC(N)[CH]OC(C)=O + [H],99.5
dimethylamino,COC(=O)CC(N)CN(C)C,COC(=O)CC(N)[CH]N(C)C + [H],92.7
hydroxy,COC(=O)CC(N)CO,COC(=O)CC(N)[CH]O + [H],93.9
vinyl,C=CCC(N)CC(=O)OC,C=C[CH]C(N)CC(=O)OC + [H],86.3
ethynyl,C#CCC(N)CC(=O)OC,C#C[CH]C(N)CC(=O)OC + [H],90.3

**Proton affinity**

substituent,molecule,product,proton affinity (kcal/mol)
H,O=CCCC(=O)C(F)F,O=C(CCC=[OH+])C(F)F,195.7
acetyl,CC(=O)C(=O)CCC(=O)C(F)F,CC(=O)C(=[OH+])CCC(=O)C(F)F,196.3
dihydroxyboryl,O=C(CCC(=O)C(F)F)B(O)O,O=C(CCC(=[OH+])B(O)O)C(F)F,205.5
acetoxy,CC(=O)OC(=O)CCC(=O)C(F)F,CC(=O)OC(=[OH+])CCC(=O)C(F)F,201.9
carbamoyl,NC(=O)C(=O)CCC(=O)C(F)F,NC(=O)C(=[OH+])CCC(=O)C(F)F,194.6
4-chlorophenyl,O=C(CCC(=O)C(F)F)c1ccc(Cl)cc1,O=C(CCC(=[OH+])c1ccc(Cl)cc1)C(F)F,208.9

substituent,molecule,product,proton affinity (kcal/mol)
ethynyl,C#CCNc1cccc(C(=O)O)c1,C#CC[NH2+]c1cccc(C(=O)O)c1,214.1
methoxy,COCNc1cccc(C(=O)O)c1,COC[NH2+]c1cccc(C(=O)O)c1,213.9
methoxycarbonyl,COC(=O)CNc1cccc(C(=O)O)c1,COC(=O)C[NH2+]c1cccc(C(=O)O)c1,215.9
methylthio,CSCNc1cccc(C(=O)O)c1,CSC[NH2+]c1cccc(C(=O)O)c1,215.4
mercapto,O=C(O)c1cccc(NCS)c1,O=C(O)c1cccc([NH2+]CS)c1,211.7
dimethylamino,CN(C)CNc1cccc(C(=O)O)c1,CN(C)C[NH2+]c1cccc(C(=O)O)c1,218.9
nitro,O=C(O)c1cccc(NC[N+](=O)[O-])c1,O=C(O)c1cccc([NH2+]C[N+](=O)[O-])c1,198.8
H,CNc1cccc(C(=O)O)c1,C[NH2+]c1cccc(C(=O)O)c1,214.7